# Conformers, calculated (gas phase, atoms numbered as in the SMILES, hydrogens last, from a machine-learned potential, ±0.4 kJ/mol)

## Cc1ccc([C@@H](O)/C=C\C(=O)[C@H]2CO2)cc1

conformer: shape | energy above the lowest (kJ/mol)
1: C4-C5-C6-O7 174°; C5-C6-O7-H23 -165°; C5-C6-C8-C9 171°; C8-C9-C10-O11 10°; C9-C10-C12-C13 -50°; hydrogen bond O7-H···O11 1.93 Å | 0.00
2: C4-C5-C6-O7 140°; C5-C6-O7-H23 -54°; C5-C6-C8-C9 95°; C8-C9-C10-O11 -12°; C9-C10-C12-C13 -46° | 0.72
3: C4-C5-C6-O7 139°; C5-C6-O7-H23 -54°; C5-C6-C8-C9 95°; C8-C9-C10-O11 -12°; C9-C10-C12-C13 -45° | 0.73
4: C4-C5-C6-O7 158°; C5-C6-O7-H23 -168°; C5-C6-C8-C9 162°; C8-C9-C10-O11 23°; C9-C10-C12-C13 139°; hydrogen bond O7-H···O11 2.03 Å | 8.00
5: C4-C5-C6-O7 143°; C5-C6-O7-H23 -57°; C5-C6-C8-C9 95°; C8-C9-C10-O11 -11°; C9-C10-C12-C13 137° | 9.80

## C#CCCSCCC#N

1: C2-C3-C4-S5 -82°; C3-C4-S5-C6 62°; C4-S5-C6-C7 63°; S5-C6-C7-C8 -178° | 0.00
2: C2-C3-C4-S5 67°; C3-C4-S5-C6 -92°; C4-S5-C6-C7 -93°; S5-C6-C7-C8 65° | 1.74
3: C2-C3-C4-S5 54°; C3-C4-S5-C6 49°; C4-S5-C6-C7 77°; S5-C6-C7-C8 -72° | 2.86
4: C2-C3-C4-S5 -179°; C3-C4-S5-C6 -77°; C4-S5-C6-C7 -94°; S5-C6-C7-C8 65° | 2.87
5: C2-C3-C4-S5 179°; C3-C4-S5-C6 74°; C4-S5-C6-C7 175°; S5-C6-C7-C8 -180° | 3.89

## CS[C@@H](CCC(C)C)CC(N)=O

1: C1-S2-C3-C4 164°; S2-C3-C4-C5 -175°; C3-C4-C5-C6 178°; C4-C5-C6-C7 -64°; S2-C3-C9-C10 -78° | 0.00
2: C1-S2-C3-C4 163°; S2-C3-C4-C5 -68°; C3-C4-C5-C6 -175°; C4-C5-C6-C7 65°; S2-C3-C9-C10 -77° | 3.25
3: C1-S2-C3-C4 -54°; S2-C3-C4-C5 -54°; C3-C4-C5-C6 -56°; C4-C5-C6-C7 -179°; S2-C3-C9-C10 175° | 5.00
4: C1-S2-C3-C4 164°; S2-C3-C4-C5 -72°; C3-C4-C5-C6 -180°; C4-C5-C6-C7 62°; S2-C3-C9-C10 170° | 5.16
5: C1-S2-C3-C4 61°; S2-C3-C4-C5 64°; C3-C4-C5-C6 -169°; C4-C5-C6-C7 66°; S2-C3-C9-C10 174° | 6.16

## CCOCN(C)[C@@H](C(C)=O)[C@@](C)(OC)c1scnc1S(C)(=O)=O

1: C1-C2-O3-C4 70°; C2-O3-C4-N5 152°; O3-C4-N5-C6 69°; C4-N5-C7-C8 117°; N5-C7-C8-C9 -86° | 0.00
2: C1-C2-O3-C4 -179°; C2-O3-C4-N5 179°; O3-C4-N5-C6 63°; C4-N5-C7-C8 135°; N5-C7-C8-C9 85° | 9.08
3: C1-C2-O3-C4 -177°; C2-O3-C4-N5 176°; O3-C4-N5-C6 -164°; C4-N5-C7-C8 93°; N5-C7-C8-C9 84° | 9.48
4: C1-C2-O3-C4 -72°; C2-O3-C4-N5 -168°; O3-C4-N5-C6 62°; C4-N5-C7-C8 -179°; N5-C7-C8-C9 -129° | 17.41
5: C1-C2-O3-C4 -72°; C2-O3-C4-N5 -154°; O3-C4-N5-C6 -63°; C4-N5-C7-C8 33°; N5-C7-C8-C9 57° | 21.54

## CCOCN(C)[C@@H](C(C)=O)[C@](C)(OC)c1scnc1S(C)(=O)=O

1: C1-C2-O3-C4 -179°; C2-O3-C4-N5 179°; O3-C4-N5-C6 69°; C4-N5-C7-C8 114°; N5-C7-C8-C9 -70° | 0.00
2: C1-C2-O3-C4 -178°; C2-O3-C4-N5 -70°; O3-C4-N5-C6 -68°; C4-N5-C7-C8 -66°; N5-C7-C8-C9 -105° | 1.30
3: C1-C2-O3-C4 179°; C2-O3-C4-N5 -166°; O3-C4-N5-C6 -62°; C4-N5-C7-C8 -23°; N5-C7-C8-C9 -97° | 8.75
4: C1-C2-O3-C4 178°; C2-O3-C4-N5 -165°; O3-C4-N5-C6 -64°; C4-N5-C7-C8 45°; N5-C7-C8-C9 61° | 30.48

## CC(=O)O[C@@H](CCl)Cc1ccc(C)cc1

1: C1-C2-O4-C5 -180°; C2-O4-C5-C6 76°; O4-C5-C6-Cl7 61°; O4-C5-C8-C9 177°; C5-C8-C9-C10 101° | 0.00
2: C1-C2-O4-C5 -179°; C2-O4-C5-C6 155°; O4-C5-C6-Cl7 -67°; O4-C5-C8-C9 173°; C5-C8-C9-C10 107° | 2.09
3: C1-C2-O4-C5 179°; C2-O4-C5-C6 81°; O4-C5-C6-Cl7 -176°; O4-C5-C8-C9 -64°; C5-C8-C9-C10 83° | 2.47
4: C1-C2-O4-C5 178°; C2-O4-C5-C6 86°; O4-C5-C6-Cl7 -174°; O4-C5-C8-C9 67°; C5-C8-C9-C10 83° | 3.28
5: C1-C2-O4-C5 -178°; C2-O4-C5-C6 154°; O4-C5-C6-Cl7 -67°; O4-C5-C8-C9 -60°; C5-C8-C9-C10 -93° | 5.55